**Heats of reaction (computed, isolated molecules, 298.15 K, machine-learned potential, ±2 kJ/mol)**

reaction: type | reaction enthalpy (kJ/mol) | ΔG (kJ/mol)
C=C(C)C(C)=CO + hydrogen chloride, Cl = C=C(C)C(C)(Cl)CO: addition of hydrogen chloride to the C=C bond | -38.1 | 8.6